Bonds broken and formed (calculated, isolated molecules, 298.15 K, bond dissociation enthalpies in kJ/mol, ±2 kJ/mol)

CSCC=NCCO + hydrogen peroxide (OO) → CSCC=NCO + OCO
Broken: C-C in CSCC=NCCO 321.2, O-O in hydrogen peroxide (OO) 209.5
Formed: C-O in CSCC=NCO 355.4, C-O in OCO 412.8
ΔH = 530.7 - 768.2 = -237.5 kJ/mol

CSCN=CCC(C)C + ammonia (N) → CC(C)CN + C=NCSC
Broken: C-C in CSCN=CCC(C)C 383.2, N-H in ammonia (N) 448.6
Formed: C-N in CC(C)CN 358.1, C-H in C=NCSC 408.7
ΔH = 831.8 - 766.8 = 65.0 kJ/mol

CSCN=CCCO + chlorine (ClCl) → hydrogen chloride (Cl) + CSC(Cl)N=CCCO
Broken: H-C in CSCN=CCCO 344.6, Cl-Cl in chlorine (ClCl) 242.0
Formed: H-Cl in hydrogen chloride (Cl) 431.1, C-Cl in CSC(Cl)N=CCCO 276.7
ΔH = 586.6 - 707.8 = -121.2 kJ/mol